Bonds broken and formed (computed, gas phase, 298.15 K, bond dissociation enthalpies in kJ/mol, ±2 kJ/mol):

C#CC(N)C(=O)OCC=C + CCl → C#CC(N)C(=O)OCC + C=CCl; broken C-C in C#CC(N)C(=O)OCC=C 418.1, C-Cl in CCl 349.7; formed C-C in C#CC(N)C(=O)OCC 380.5, C-Cl in C=CCl 396.0; ΔH 767.8 - 776.5 = -8.7 kJ/mol

C=Cc1cccc(C(F)F)c1 + OO → C=Cc1cccc(O)c1 + OC(F)F; broken C-C in C=Cc1cccc(C(F)F)c1 442.4, O-O in OO 209.5; formed C-O in C=Cc1cccc(O)c1 466.1, C-O in OC(F)F 468.1; ΔH 651.9 - 934.2 = -282.3 kJ/mol

CC(C)(CNO)C1CC(F)([N+](=O)[O-])CN1C(=O)OC1CCCC1 + C → CC1CCCC1 + CC(C)(CNO)C1CC(F)([N+](=O)[O-])CN1C(=O)O; broken C-O in CC(C)(CNO)C1CC(F)([N+](=O)[O-])CN1C(=O)OC1CCCC1 377.1, C-H in C 438.0; formed C-C in CC1CCCC1 360.6, O-H in CC(C)(CNO)C1CC(F)([N+](=O)[O-])CN1C(=O)O 459.9; ΔH 815.1 - 820.5 = -5.4 kJ/mol

Nc1ccc(CCBr)cc1 + ClCl → Cl + Nc1ccc(C(Cl)CBr)cc1; broken H-C in Nc1ccc(CCBr)cc1 357.9, Cl-Cl in ClCl 242.0; formed H-Cl in Cl 431.1, C-Cl in Nc1ccc(C(Cl)CBr)cc1 291.0; ΔH 599.9 - 722.1 = -122.2 kJ/mol